# Interaction energies (calculated, gas phase, molecules kept rigid in the shapes that they have in contact, zero with the same shapes far apart, ±0.1 kcal/mol)

## CS[C@@H]1C[N@@]1[SiH3] and bromomethane, CBr, Si···Br

distance (Å): energy (kcal/mol)
3.54: -2.9
3.74: -4.6
3.94: -5.0
4.14: -4.7
4.34: -4.2
4.64: -3.4
4.94: -2.6
5.44: -1.7
5.94: -1.1
6.94: -0.5
7.94: -0.2
9.94: -0.1

## acetylene, C#C and 2-hydroxypyridine, Oc1ccccn1, C···H

1.89: -2.0
2.09: -4.0
2.29: -4.4
2.49: -4.1
2.69: -3.6
2.99: -2.7
3.29: -2.0
3.79: -1.1
4.29: -0.6
5.29: -0.2
6.29: -0.1
8.29: 0.0

## formaldehyde, C=O and isobutane, CC(C)C, C···C

3.40: -0.6
3.60: -1.4
3.80: -1.6
4.00: -1.5
4.20: -1.3
4.50: -0.9
4.80: -0.7
5.30: -0.4
5.80: -0.2
6.80: -0.1
7.80: 0.0
9.80: 0.0

## C=CCC(C)=O and furan, c1ccoc1, O···C

2.77: -2.2
2.97: -4.2
3.17: -4.7
3.37: -4.4
3.57: -3.9
3.87: -3.1
4.17: -2.3
4.67: -1.4
5.17: -0.9
6.17: -0.4
7.17: -0.2
9.17: -0.1

## NC(=O)CCl and acetic acid, CC(=O)O, O···H

1.28: -3.8
1.48: -15.5
1.68: -17.9
1.88: -16.6
2.08: -14.3
2.38: -10.6
2.68: -7.7
3.18: -4.5
3.68: -2.8
4.68: -1.2
5.68: -0.6
7.68: -0.2

## NCN=C=O and dimethylamine, CNC, H···N

1.75: -4.8
1.95: -7.6
2.15: -8.2
2.35: -7.8
2.55: -7.0
2.85: -5.6
3.15: -4.3
3.65: -2.6
4.15: -1.5
5.15: -0.5
6.15: -0.1
8.15: 0.0